**Calculated heats of reaction (isolated molecules, 298.15 K, from a machine-learned potential, ±0.03 eV)**

reaction	type	reaction enthalpy (eV)	Gibbs energy of reaction (eV)
C=CC=NC + C = C=C + CC=NC	exchange of groups with methane	0.321	0.274
C=CC=NCC#N + C=CC=C = N#CCN=CC1CC=CCC1	Diels-Alder reaction with 1,3-butadiene	-1.612	-0.979
C=CC=NCC(C)=O + Br = CC(=O)CN=CC(C)Br	addition of hydrogen bromide to the C=C bond	-0.658	-0.193
C=CC=NCCl + Cl = CC(Cl)C=NCCl	addition of hydrogen chloride to the C=C bond	-0.562	-0.111
C=CCC=NCC + C=CC=C = CCN=CCC1CC=CCC1	Diels-Alder reaction with 1,3-butadiene	-1.741	-1.090
C=CCC=NCC(=O)OC + C = C=CC + CC=NCC(=O)OC	exchange of groups with methane	0.088	-0.019